Calculated bonds broken and formed (gas phase, 298.15 K, bond dissociation enthalpies in kJ/mol, machine-learned potential, ±3 kJ/mol)

COC(CC#Cc1nnc2cccc(C#N)c2n1)c1csnn1 + ClCl (chlorine) → COC(CC#Cc1nnc2cccc(C#N)c2n1)c1nnsc1Cl + Cl (hydrogen chloride); broken C-H in COC(CC#Cc1nnc2cccc(C#N)c2n1)c1csnn1 503.2, Cl-Cl in ClCl (chlorine) 242.0; formed C-Cl in COC(CC#Cc1nnc2cccc(C#N)c2n1)c1nnsc1Cl 398.9, H-Cl in Cl (hydrogen chloride) 431.1; ΔH 745.2 - 830.0 = -84.8 kJ/mol